# Calculated geometry and vibrations (gas phase, Å, at the energy minimum)

## CC#C[C@H]1C(=O)N[C@H]1Oc1ccccc1, C12H11NO2

26
C12H11NO2
C 0.181 3.008 -1.747
H 1.764 -1.356 -1.986
H -0.614 0.475 2.921
C 1.291 0.615 -1.384
C -3.308 -0.371 1.026
H -4.386 -0.298 1.014
H -3.189 -1.401 -0.849
H -0.046 3.178 -2.797
H 1.074 -2.362 0.158
C -1.197 0.069 2.107
N 2.933 -1.371 0.529
O 4.405 -0.352 -1.005
C -1.245 -1.087 -0.014
H -0.747 3.077 -1.180
C -2.579 0.163 2.087
C 3.337 -0.710 -0.603
H -0.743 -1.545 -0.852
O 0.834 -0.590 1.160
C 1.878 -0.683 -1.136
H -3.089 0.652 2.905
C -0.531 -0.558 1.055
C 0.794 1.700 -1.554
C 1.529 -1.372 0.230
C -2.636 -0.991 -0.016
H 0.848 3.798 -1.408
H 3.439 -1.689 1.339

Frequencies (harmonic, cm-1): 25, 26, 38, 58, 75, 102, 153, 219, 242, 268, 318, 348, 389, 411, 419, 451, 509, 515, 564, 608, 622, 688, 702, 763, 785, 799, 831, 862, 900, 914, 968, 978, 998, 1016, 1045, 1055, 1057, 1059, 1102, 1121, 1159, 1171, 1186, 1196, 1198, 1269, 1312, 1329, 1343, 1360, 1398, 1402, 1419, 1490, 1491, 1492, 1533, 1639, 1652, 1879, 2326, 3049, 3061, 3082, 3123, 3127, 3185, 3192, 3205, 3211, 3216, 3629
Zero-point energy: 534 kJ/mol
Entropy at 298.15 K (vibrations below 60 cm^-1 counted as 60): 498.6 J/(mol K)
Rotational constants (GHz): 0.982, 0.409, 0.333

## CC#C[C@H]1C(=O)N[C@H]1[S@](C)=O, C7H9NO2S

20
C7H9NO2S
C -1.914 0.937 0.546
H 0.416 -1.579 -2.255
C -0.170 0.426 -1.389
C 1.209 -0.903 1.277
H -2.576 0.729 2.533
H -0.621 0.612 -2.364
H -3.864 0.874 1.336
N 1.836 -0.131 -1.553
H 0.522 -0.072 1.421
S 0.580 -2.025 0.028
H 1.280 -1.498 2.183
H 2.197 -0.562 0.978
C -1.118 0.699 -0.329
C 1.240 1.090 -1.351
C -2.870 1.223 1.609
H -2.921 2.294 1.796
O 1.683 -2.983 -0.249
C 0.627 -0.911 -1.420
H 2.801 -0.420 -1.577
O 1.662 2.200 -1.220

Frequencies (harmonic, cm-1): 27, 45, 52, 78, 89, 188, 192, 237, 248, 266, 335, 349, 390, 436, 451, 494, 534, 618, 671, 710, 786, 870, 928, 954, 958, 980, 1031, 1056, 1058, 1098, 1132, 1173, 1207, 1259, 1314, 1335, 1348, 1370, 1421, 1461, 1469, 1490, 1492, 1872, 2322, 3052, 3053, 3081, 3091, 3126, 3131, 3160, 3166, 3622
Zero-point energy: 396 kJ/mol
Entropy at 298.15 K (vibrations below 60 cm^-1 counted as 60): 466.9 J/(mol K)
Rotational constants (GHz): 1.159, 0.794, 0.555